Conformers of CN(CSCCO)c1cnc(S(N)(=O)=O)[nH]1 (calculated, gas phase, atoms numbered as in the SMILES, hydrogens last, ±0.1 kcal/mol)

conformer	shape	energy above the lowest (kcal/mol)
1	C1-N2-C3-S4 86°; N2-C3-S4-C5 59°; C3-S4-C5-C6 82°; S4-C5-C6-O7 -69°; C5-C6-O7-H26 -166°; hydrogen bond N16-H···O7 1.82 Å	0.00
2	C1-N2-C3-S4 -158°; N2-C3-S4-C5 80°; C3-S4-C5-C6 -76°; S4-C5-C6-O7 73°; C5-C6-O7-H26 -63°	0.22
3	C1-N2-C3-S4 -151°; N2-C3-S4-C5 61°; C3-S4-C5-C6 150°; S4-C5-C6-O7 -66°; C5-C6-O7-H26 57°	3.57
4	C1-N2-C3-S4 -149°; N2-C3-S4-C5 57°; C3-S4-C5-C6 -92°; S4-C5-C6-O7 179°; C5-C6-O7-H26 73°	3.91
5	C1-N2-C3-S4 150°; N2-C3-S4-C5 -57°; C3-S4-C5-C6 -78°; S4-C5-C6-O7 -177°; C5-C6-O7-H26 -66°	4.02